Computed conformers (isolated molecules, atoms numbered as in the SMILES, hydrogens last, ±0.4 kJ/mol):

**O=C[C@@H]1CCC[C@H](c2ccccc2)O1**

| conformer | shape | relative energy (kJ/mol) |
| --- | --- | --- |
| 1 | O1-C2-C3-C4 -49°; C6-C7-C8-C9 -85°; C2 on C3 equatorial; C8 on C7 equatorial | 0.00 |
| 2 | O1-C2-C3-C4 -52°; C6-C7-C8-C9 180°; C2 on C3 equatorial; C8 on C7 equatorial | 5.43 |
| 3 | O1-C2-C3-C4 119°; C6-C7-C8-C9 73°; C2 on C3 equatorial; C8 on C7 equatorial | 8.69 |
| 4 | O1-C2-C3-C4 -38°; C6-C7-C8-C9 -106° | 22.69 |
| 5 | O1-C2-C3-C4 -33°; C6-C7-C8-C9 80° | 23.92 |

**O=C[C@@H]1CCCCO1**

| conformer | shape | relative energy (kJ/mol) |
| --- | --- | --- |
| 1 | O1-C2-C3-C4 -50°; C2 on C3 equatorial | 0.00 |
| 2 | O1-C2-C3-C4 125°; C2 on C3 axial | 9.82 |
| 3 | O1-C2-C3-C4 120°; C2 on C3 equatorial | 10.25 |
| 4 | O1-C2-C3-C4 -31° | 24.00 |
| 5 | O1-C2-C3-C4 115° | 28.08 |

**O=[N+]([O-])[C@@H]1CCC[C@@H](Br)O1**

| conformer | shape | relative energy (kJ/mol) |
| --- | --- | --- |
| 1 | O1-N2-C4-C5 94°; N2 on C4 equatorial; Br9 on C8 axial | 0.00 |
| 2 | O1-N2-C4-C5 -68°; N2 on C4 axial; Br9 on C8 equatorial | 3.74 |
| 3 | O1-N2-C4-C5 111° | 6.86 |
| 4 | O1-N2-C4-C5 -80° | 20.58 |

**O=[N+]([O-])[C@@H]1CCC[C@H](Br)O1**

| conformer | shape | relative energy (kJ/mol) |
| --- | --- | --- |
| 1 | O1-N2-C4-C5 96°; N2 on C4 equatorial; Br9 on C8 equatorial | 0.00 |
| 2 | O1-N2-C4-C5 89° | 3.50 |
| 3 | O1-N2-C4-C5 -69° | 6.01 |
| 4 | O1-N2-C4-C5 22° | 7.49 |